Calculated positions (Å), relaxed molecules. Atoms in the order of the SMILES, hydrogens last

CS(=O)(=O)C/C=C/C1CCC1

Bonds of each atom but hydrogen, with their lengths:
C1: S2 1.766, H12 1.086, H13 1.088, H14 1.086
S2: C1 1.766, O3 1.434, O4 1.434, C5 1.785
O3: S2 1.434
O4: S2 1.434
C5: S2 1.785, C6 1.491, H15 1.090, H16 1.092
C6: C5 1.491, C7 1.335, H17 1.084
C7: C6 1.335, C8 1.485, H18 1.087
C8: C7 1.485, C9 1.551, C11 1.550, H19 1.090
C9: C8 1.551, C10 1.543, H20 1.088, H21 1.089
C10: C9 1.543, C11 1.543, H22 1.086, H23 1.090
C11: C8 1.550, C10 1.543, H24 1.090, H25 1.087

atom  x (Å)   y (Å)   z (Å)
C1    1.406   2.488   1.527
S2    1.595   3.029   -0.143
O3    2.831   2.502   -0.645
O4    1.344   4.440   -0.186
C5    0.263   2.218   -1.012
C6    0.393   0.733   -1.007
C7    -0.488  -0.077  -0.415
C8    -0.395  -1.559  -0.389
C9    -0.526  -2.285  0.975
C10   -1.318  -3.399  0.258
C11   -1.614  -2.387  -0.869
H12   1.485   1.406   1.566
H13   2.224   2.951   2.074
H14   0.450   2.835   1.909
H15   -0.669  2.560   -0.563
H16   0.345   2.642   -2.015
H17   1.264   0.322   -1.504
H18   -1.353  0.356   0.081
H19   0.508   -1.890  -0.903
H20   0.392   -2.550  1.496
H21   -1.169  -1.719  1.648
H22   -2.161  -3.843  0.780
H23   -0.656  -4.192  -0.089
H24   -2.540  -1.845  -0.677
H25   -1.610  -2.735  -1.899

C[Si](C)(C)[C@@H]1C[C@H]1[Si](C)(C)C

Bonds of each atom but hydrogen, with their lengths:
C1: Si2 1.869, H12 1.092, H13 1.091, H14 1.091
Si2: C1 1.869, C3 1.869, C4 1.870, C5 1.856
C3: Si2 1.869, H15 1.091, H16 1.092, H17 1.091
C4: Si2 1.870, H18 1.092, H19 1.092, H20 1.090
C5: Si2 1.856, C6 1.507, C7 1.529, H21 1.087
C6: C5 1.507, C7 1.507, H22 1.080, H23 1.083
C7: C5 1.529, C6 1.507, Si8 1.855, H24 1.087
Si8: C7 1.855, C9 1.869, C10 1.869, C11 1.870
C9: Si8 1.869, H25 1.091, H26 1.091, H27 1.091
C10: Si8 1.869, H28 1.092, H29 1.091, H30 1.091
C11: Si8 1.870, H31 1.091, H32 1.091, H33 1.091

atom  x (Å)   y (Å)   z (Å)
C1    -2.085  2.108   -2.344
Si2   -0.852  1.878   -0.958
C3    0.808   2.567   -1.470
C4    -1.461  2.768   0.570
C5    -0.670  0.068   -0.590
C6    -1.607  -0.636  0.357
C7    -0.179  -0.405  0.779
Si8   1.029   -1.806  0.918
C9    2.760   -1.149  0.663
C10   0.898   -2.577  2.616
C11   0.651   -3.094  -0.384
H12   -2.211  3.164   -2.593
H13   -3.062  1.711   -2.064
H14   -1.761  1.590   -3.248
H15   1.182   2.063   -2.362
H16   0.746   3.634   -1.692
H17   1.546   2.431   -0.678
H18   -1.585  3.832   0.359
H19   -0.760  2.678   1.402
H20   -2.427  2.386   0.900
H21   -0.337  -0.548  -1.422
H22   -2.374  -0.051  0.843
H23   -1.908  -1.646  0.109
H24   -0.058  0.391   1.509
H25   3.002   -0.386  1.405
H26   2.864   -0.697  -0.325
H27   3.504   -1.943  0.749
H28   1.116   -1.846  3.397
H29   -0.107  -2.962  2.794
H30   1.599   -3.405  2.732
H31   1.355   -3.924  -0.305
H32   -0.353  -3.506  -0.269
H33   0.735   -2.688  -1.393

C/C=C/C=N\C(C)C

Bonds of each atom but hydrogen, with their lengths:
C1: C2 1.491, H9 1.091, H10 1.090, H11 1.088
C2: C1 1.491, C3 1.339, H12 1.086
C3: C2 1.339, C4 1.463, H13 1.082
C4: C3 1.463, N5 1.277, H14 1.089
N5: C4 1.277, C6 1.460
C6: N5 1.460, C7 1.523, C8 1.519, H15 1.096
C7: C6 1.523, H16 1.090, H17 1.089, H18 1.090
C8: C6 1.519, H19 1.090, H20 1.088, H21 1.090

atom  x (Å)   y (Å)   z (Å)
C1    2.973   -1.359  1.749
C2    2.316   -0.125  1.232
C3    1.101   -0.080  0.671
C4    0.547   1.184   0.184
N5    -0.578  1.410   -0.376
C6    -1.513  0.311   -0.597
C7    -1.241  -0.287  -1.971
C8    -2.924  0.865   -0.506
H9    3.914   -1.543  1.228
H10   3.212   -1.257  2.808
H11   2.334   -2.230  1.622
H12   2.873   0.803   1.322
H13   0.530   -0.993  0.563
H14   1.202   2.045   0.312
H15   -1.399  -0.471  0.162
H16   -0.242  -0.721  -2.017
H17   -1.970  -1.063  -2.202
H18   -1.308  0.492   -2.730
H19   -3.658  0.077   -0.674
H20   -3.103  1.303   0.474
H21   -3.065  1.643   -1.256